Reaction energies, calculated (gas phase, 298.15 K, from a machine-learned potential, ±0.03 eV)

reaction: ΔH (eV) | Gibbs energy of reaction (eV)
Cc1cc(C(=O)O)on1 + ClCl (chlorine) ⇌ O=C(O)c1cc(CCl)no1 + Cl (hydrogen chloride): -1.064 | -1.041
Cc1cc(C(=O)O)on1 + CN (methylamine) ⇌ CNC(=O)c1cc(C)no1 + O (water): -0.471 | -0.453
Cc1cc(C(=O)O)on1 + CO (methanol) ⇌ COC(=O)c1cc(C)no1 + O (water): -0.214 | -0.168
Cc1cc(C(=O)O)on1 + C (methane) ⇌ Cc1cc(C)on1 + O=CO (formic acid): 0.114 | 0.019
Cc1cc(C(=O)O)on1 + O[N+](=O)[O-] (nitric acid) ⇌ Cc1noc(C(=O)O)c1[N+](=O)[O-] + O (water): -0.876 | -0.776
Cc1cc(C(=O)O)on1 + ClCl (chlorine) ⇌ Cc1noc(C(=O)O)c1Cl + Cl (hydrogen chloride): -1.047 | -1.026
N#CC1=CC(F)C1 + O (water) ⇌ NC(=O)C1=CC(F)C1: -0.774 | -0.311
N#CC1=CC(F)C1 + Cl (hydrogen chloride) ⇌ N#CC1CC(F)C1Cl: -0.796 | -0.326
N#CC1=CC(F)C1 + Br (hydrogen bromide) ⇌ N#CC1(Br)CC(F)C1: -0.734 | -0.257
N#CC1=CC(F)C1 + [H][H] (hydrogen) ⇌ N#CC1CC(F)C1: -1.463 | -1.074
N#CC1=CC(F)C1 + O (water) ⇌ N#CC1(O)CC(F)C1: -0.590 | -0.094
N#CC1=CC(F)C1 + O (water) ⇌ N#CC1CC(F)C1O: -0.680 | -0.179
N#CC1=CC(F)C1 + ClCl (chlorine) ⇌ N#CC1=CC(F)C1Cl + Cl (hydrogen chloride): -1.222 | -1.206
N#CC1=CC(F)C1 + C (methane) ⇌ C#N (hydrogen cyanide) + CC1=CC(F)C1: 0.245 | 0.222
CN(CC(N)=O)[N+](=O)[O-] + ClCl (chlorine) ⇌ NC(=O)CN(CCl)[N+](=O)[O-] + Cl (hydrogen chloride): -1.191 | -1.164
CN(CC(N)=O)[N+](=O)[O-] + ClCl (chlorine) ⇌ CN(C(Cl)C(N)=O)[N+](=O)[O-] + Cl (hydrogen chloride): -1.156 | -1.135
CN(CC(N)=O)[N+](=O)[O-] + C (methane) ⇌ CC(N)=O (acetamide) + CN(C)[N+](=O)[O-]: 0.151 | -0.014
CN(CC(N)=O)[N+](=O)[O-] + O (water) ⇌ CN(CC(=O)O)[N+](=O)[O-] + N (ammonia): 0.077 | 0.083
CN(CC(N)=O)[N+](=O)[O-] + C (methane) ⇌ CCN(C)[N+](=O)[O-] + NC=O (formamide): 0.319 | 0.213
COCc1cnn[nH]1 + O[N+](=O)[O-] (nitric acid) ⇌ COCc1[nH]nnc1[N+](=O)[O-] + O (water): -1.176 | -1.113
COCc1cnn[nH]1 + ClCl (chlorine) ⇌ ClCOCc1cnn[nH]1 + Cl (hydrogen chloride): -1.369 | -1.333
COCc1cnn[nH]1 + C (methane) ⇌ COC (dimethyl ether) + Cc1cnn[nH]1: 0.174 | 0.095
COCc1cnn[nH]1 + ClCl (chlorine) ⇌ COCc1[nH]nnc1Cl + Cl (hydrogen chloride): -1.166 | -1.156
COCc1cnn[nH]1 + ClCl (chlorine) ⇌ COC(Cl)c1cnn[nH]1 + Cl (hydrogen chloride): -1.369 | -1.342
CC(=O)c1coc(C)n1 + ClCl (chlorine) ⇌ Cc1nc(C(=O)CCl)co1 + Cl (hydrogen chloride): -1.046 | -1.019
CC(=O)c1coc(C)n1 + O[N+](=O)[O-] (nitric acid) ⇌ CC(=O)c1nc(C)oc1[N+](=O)[O-] + O (water): -0.721 | -0.667
CC(=O)c1coc(C)n1 + NO (hydroxylamine) ⇌ CC(=NO)c1coc(C)n1 + O (water): -0.510 | -0.418
CC(=O)c1coc(C)n1 + CN (methylamine) ⇌ CN=C(C)c1coc(C)n1 + O (water): -0.029 | 0.011
CC(=O)c1coc(C)n1 + ClCl (chlorine) ⇌ CC(=O)c1coc(CCl)n1 + Cl (hydrogen chloride): -1.013 | -0.983
CC(=O)c1coc(C)n1 + [H][H] (hydrogen) ⇌ Cc1nc(C(C)O)co1: -0.562 | -0.169
CC(=O)c1coc(C)n1 + C (methane) ⇌ CC=O (acetaldehyde) + Cc1coc(C)n1: 0.408 | 0.318
CC(=O)c1coc(C)n1 + O (water) ⇌ Cc1nc(C(C)(O)O)co1: -0.116 | 0.398
O=CC(CO)CC(=O)O + OO (hydrogen peroxide) ⇌ O=C(O)CC(CO)C(=O)O + O (water): -3.844 | -3.762
O=CC(CO)CC(=O)O + ClCl (chlorine) ⇌ O=CC(Cl)(CO)CC(=O)O + Cl (hydrogen chloride): -1.252 | -1.223
O=CC(CO)CC(=O)O ⇌ C=C(C=O)CC(=O)O + O (water): 0.282 | -0.232
O=CC(CO)CC(=O)O + ClCl (chlorine) ⇌ O=CC(CO)C(Cl)C(=O)O + Cl (hydrogen chloride): -1.054 | -1.055
O=CC(CO)CC(=O)O ⇌ O=CC(C=O)CC(=O)O + [H][H] (hydrogen): 0.860 | 0.455
O=CC(CO)CC(=O)O + C (methane) ⇌ CCO (ethanol) + O=CCCC(=O)O: 0.182 | 0.048
O=CC(CO)CC(=O)O + NO (hydroxylamine) ⇌ O=C(O)CC(C=NO)CO + O (water): -0.506 | -0.414
O=CC(CO)CC(=O)O + C#N (hydrogen cyanide) ⇌ N#CC(O)C(CO)CC(=O)O: -0.559 | -0.094
CC(Br)=C=O + ClCl (chlorine) ⇌ O=C=C(Br)CCl + Cl (hydrogen chloride): -1.143 | -1.126
CC(Br)=C=O + C (methane) ⇌ CC (ethane) + O=C=CBr: 0.214 | 0.190
CC(Br)=C=O + Cl (hydrogen chloride) ⇌ CC(Cl)=C=O + Br (hydrogen bromide): 0.127 | 0.128
OC1COC(S)C1 ⇌ O=C1COC(S)C1 + [H][H] (hydrogen): 0.673 | 0.291
OC1COC(S)C1 ⇌ SC1CC=CO1 + O (water): 0.362 | -0.131
OC1COC(S)C1 + ClCl (chlorine) ⇌ OC1COC(S)(Cl)C1 + Cl (hydrogen chloride): -1.318 | -1.284
OC1COC(S)C1 ⇌ SC1C=CCO1 + O (water): 0.459 | -0.038
OC1COC(S)C1 + ClCl (chlorine) ⇌ OC1(Cl)COC(S)C1 + Cl (hydrogen chloride): -1.363 | -1.333
CC1CCC(=O)C(O)C1 + [H][H] (hydrogen) ⇌ CC1CCC(O)C(O)C1: -0.641 | -0.261
CC1CCC(=O)C(O)C1 ⇌ CC1C=CC(=O)CC1 + O (water): 0.413 | -0.094
CC1CCC(=O)C(O)C1 + CN (methylamine) ⇌ CN=C1CCC(C)CC1O + O (water): -0.068 | -0.029
CC1CCC(=O)C(O)C1 + ClCl (chlorine) ⇌ CC1CC(O)C(=O)C(Cl)C1 + Cl (hydrogen chloride): -1.199 | -1.175
CC1CCC(=O)C(O)C1 + ClCl (chlorine) ⇌ O=C1CCC(CCl)CC1O + Cl (hydrogen chloride): -1.224 | -1.206
CC1CCC(=O)C(O)C1 + CO (methanol) ⇌ COC1(O)CCC(C)CC1O: -0.502 | 0.079
CC1CCC(=O)C(O)C1 + NO (hydroxylamine) ⇌ CC1CCC(=NO)C(O)C1 + O (water): -0.413 | -0.354
CC1CCC(=O)C(O)C1 + O (water) ⇌ CC1CCC(O)(O)C(O)C1: -0.331 | 0.188
COC(=O)CSCS + C (methane) ⇌ COC(C)=O (methyl acetate) + CSCS: 0.088 | -0.062
COC(=O)CSCS + ClCl (chlorine) ⇌ COC(=O)C(Cl)SCS + Cl (hydrogen chloride): -1.025 | -1.022
COC(=O)CSCS + ClCl (chlorine) ⇌ COC(=O)CSC(S)Cl + Cl (hydrogen chloride): -1.083 | -1.071
COC(=O)CSCS + O (water) ⇌ CO (methanol) + O=C(O)CSCS: 0.233 | 0.180
COC(=O)CSCS + OO (hydrogen peroxide) ⇌ COC(=O)CS(=O)CS + O (water): -2.257 | -2.193
COC(=O)CSCS + C (methane) ⇌ CCSCS + COC=O (methyl formate): 0.366 | 0.253
O=NCCCCl + C (methane) ⇌ CCCCl + CN=O: 0.134 | 0.046
O=NCCCCl ⇌ C=CCN=O + Cl (hydrogen chloride): 0.668 | 0.197
O=NCCCCl + O (water) ⇌ O=NCCCO + Cl (hydrogen chloride): 0.252 | 0.269
O=NCCCCl + ClCl (chlorine) ⇌ O=NC(Cl)CCCl + Cl (hydrogen chloride): -1.220 | -1.202
O=NCCCCl + C (methane) ⇌ CCCN=O + CCl (chloromethane): 0.179 | 0.110
O=NCCCCl + ClCl (chlorine) ⇌ O=NCCC(Cl)Cl + Cl (hydrogen chloride): -1.156 | -1.139
O=C(Cl)C1CC1 + [H][H] (hydrogen) ⇌ CC(C)C(=O)Cl: -1.559 | -1.218
O=C(Cl)C1CC1 + ClCl (chlorine) ⇌ O=C(Cl)C1(Cl)CC1 + Cl (hydrogen chloride): -1.022 | -0.979
O=C(Cl)C1CC1 + C (methane) ⇌ CC1CC1 (methylcyclopropane) + O=CCl: 0.568 | 0.491
O=C(Cl)C1CC1 + O (water) ⇌ O=C(O)C1CC1 (carboxycyclopropane) + Cl (hydrogen chloride): -0.412 | -0.370
O=C(Cl)C1CC1 + ClCl (chlorine) ⇌ O=C(Cl)C1CC1Cl + Cl (hydrogen chloride): -1.137 | -1.114
O=C(Cl)C1CC1 + [H][H] (hydrogen) ⇌ CCCC(=O)Cl: -1.511 | -1.185